Isomers, computed (gas phase, 298.15 K, ±0.011 eV)

C14H21BrN2O3S:

isomer: relative enthalpy (eV)
CCO[C@@]12C[C@@H](Br)C[C@H](S)[C@]1(C(=O)[C@](O)(C#N)N(C)C)C2: 0.000
CCO[C@@]12C[C@@H](Br)C[C@@H](S)[C@]1(C(=O)[C@@](O)(C#N)N(C)C)C2: 0.245
CCO[C@@]12C[C@@H](Br)C[C@@H](S)[C@]1(C(=O)[C@](O)(C#N)N(C)C)C2: 0.269

C7H12ClNO2:

CO[C@@H](Cl)O[C@@]12CCC[C@@H]1N2: 0.000
CO[C@@H](Cl)O[C@]12CCC[C@H]1N2: 0.026